**Reaction energies, calculated (gas phase, 298.15 K, machine-learned potential, ±0.03 eV)**

reaction	type	heat of reaction (eV)	Gibbs energy of reaction (eV)
O=S(=O)(CO)NCO → O=CNS(=O)(=O)CO + hydrogen, [H][H]	loss of hydrogen from the alcohol	0.551	0.126
COC(=O)CC(F)(F)F + chlorine, ClCl → O=C(CC(F)(F)F)OCCl + hydrogen chloride, Cl	chlorination of a saturated carbon	-1.177	-1.151
SN1CCN(Br)CC1 + chlorine, ClCl → SN1CCN(Br)CC1Cl + hydrogen chloride, Cl	chlorination of a saturated carbon	-1.226	-1.203
C=CCC(=O)CBr + chlorine, ClCl → C=CC(Cl)C(=O)CBr + hydrogen chloride, Cl	chlorination of a saturated carbon	-1.170	-1.138